**Vibrations, calculated (gas phase, harmonic)**

**NCCNc1cccc(C(=O)O)c1, C9H12N2O2**

Harmonic vibrations (cm^-1): 45, 56, 70, 108, 156, 168, 224, 246, 270, 282, 378, 420, 430, 456, 523, 532, 601, 613, 644, 673, 697, 756, 772, 822, 830, 888, 919, 923, 934, 981, 993, 1012, 1024, 1090, 1108, 1117, 1166, 1183, 1197, 1207, 1274, 1309, 1323, 1338, 1359, 1389, 1399, 1429, 1470, 1509, 1512, 1522, 1549, 1640, 1656, 1661, 1796, 2957, 3015, 3066, 3093, 3173, 3197, 3222, 3229, 3509, 3558, 3598, 3780
Zero-point energy: 130.2 kcal/mol
Entropy at 298.15 K (vibrations below 60 cm^-1 counted as 60): 462.5 J/(mol K)
Rotational constants (GHz): 1.529, 0.396, 0.322

**NCCNc1cccc(F)c1, C8H11FN2**

Harmonic vibrations (cm^-1): 54, 70, 127, 177, 234, 245, 264, 280, 370, 450, 460, 491, 524, 593, 623, 664, 694, 767, 780, 831, 848, 869, 931, 935, 978, 996, 1016, 1028, 1088, 1108, 1162, 1172, 1197, 1209, 1269, 1304, 1320, 1337, 1367, 1394, 1429, 1478, 1511, 1516, 1523, 1549, 1643, 1660, 1669, 2956, 3016, 3064, 3092, 3179, 3199, 3221, 3227, 3509, 3566, 3598
Zero-point energy: 115.6 kcal/mol
Entropy at 298.15 K (vibrations below 60 cm^-1 counted as 60): 418.5 J/(mol K)
Rotational constants (GHz): 2.453, 0.538, 0.455

**NCCNc1cccc(O)c1, C8H12N2O**

Harmonic vibrations (cm^-1): 54, 69, 128, 177, 229, 243, 265, 282, 343, 370, 452, 460, 488, 535, 595, 631, 666, 695, 763, 776, 831, 847, 852, 932, 936, 970, 997, 1013, 1028, 1099, 1110, 1163, 1178, 1194, 1199, 1246, 1276, 1314, 1337, 1346, 1374, 1394, 1430, 1489, 1512, 1520, 1536, 1549, 1645, 1660, 1674, 2956, 3012, 3065, 3091, 3174, 3182, 3200, 3215, 3507, 3568, 3596, 3846
Zero-point energy: 123.3 kcal/mol
Entropy at 298.15 K (vibrations below 60 cm^-1 counted as 60): 423.4 J/(mol K)
Rotational constants (GHz): 2.477, 0.546, 0.461